Tautomers (computed, isolated molecules, 298.15 K, ±4 kJ/mol)

tautomer A: tautomer B; ΔH (A to B) (kJ/mol); ΔG (A to B) (kJ/mol)
- CC(O)=Nc1cccc(Cn2cc(CO)nc2C(F)F)c1Cl: CC(=O)Nc1cccc(Cn2cc(CO)nc2C(F)F)c1Cl; -47; -51
- C=C(O)Nc1cccc(Cn2cc(CO)nc2C(F)F)c1Cl: CC(=O)Nc1cccc(Cn2cc(CO)nc2C(F)F)c1Cl; -101; -103